Computed enthalpies of homolysis of C#CC(C)COC (gas phase, 298.15 K, from a machine-learned potential, ±0.4 kcal/mol)

bond: radicals formed | enthalpy of homolysis (kcal/mol)
C-H: [C]#CC(C)COC + hydrogen atom ([H]) | 133.1
C-C: [C]#C + C[CH]COC | 124.5
C-H: C#CC([CH2])COC + hydrogen atom ([H]) | 102.8
C-H: C#CC(C)CO[CH2] + hydrogen atom ([H]) | 96.3
C-H: C#CC(C)[CH]OC + hydrogen atom ([H]) | 96.2
C-H: C#C[C](C)COC + hydrogen atom ([H]) | 87.6
C-O: C#CC([CH2])C + methoxy radical (C[O]) | 87.2
C-O: C#CC(C)C[O] + methyl radical ([CH3]) | 83.4
C-C: C#C[CH]COC + methyl radical ([CH3]) | 79.7
C-C: C#C[CH]C + [CH2]OC | 74.9